Conformers of C=C[C@H](S/C=C\C(C)C)c1cccs1 (computed, isolated molecules, atoms numbered as in the SMILES, hydrogens last, ±0.4 kJ/mol)

conformer	shape	ΔE (kJ/mol)
1	C1-C2-C3-S4 -114°; C2-C3-S4-C5 62°; C3-S4-C5-C6 151°; C5-C6-C7-C8 -137°; C2-C3-C10-C11 -117°	0.0
2	C1-C2-C3-S4 -118°; C2-C3-S4-C5 67°; C3-S4-C5-C6 150°; C5-C6-C7-C8 103°; C2-C3-C10-C11 155°	0.7
3	C1-C2-C3-S4 128°; C2-C3-S4-C5 -56°; C3-S4-C5-C6 -140°; C5-C6-C7-C8 -111°; C2-C3-C10-C11 -102°	1.1
4	C1-C2-C3-S4 -109°; C2-C3-S4-C5 -174°; C3-S4-C5-C6 168°; C5-C6-C7-C8 -135°; C2-C3-C10-C11 -107°	1.8
5	C1-C2-C3-S4 -115°; C2-C3-S4-C5 -61°; C3-S4-C5-C6 -109°; C5-C6-C7-C8 -116°; C2-C3-C10-C11 6°	2.3